Computed heats of reaction (isolated molecules, 298.15 K, ±0.8 kcal/mol)

reaction: type | heat of reaction (kcal/mol) | Gibbs energy of reaction (kcal/mol)
CC(=O)NN1CCN(F)CC1 + ClCl ⇌ CC(=O)NN1CCN(F)CC1Cl + Cl: chlorination of a saturated carbon | -31.6 | -31.0
CC(=O)NN1CCN(NC(C)=O)CC1 + ClCl ⇌ CC(=O)NN1CCN(NC(=O)CCl)CC1 + Cl: chlorination of a saturated carbon | -25.3 | -24.0